Isomers of C12H16O2, calculated (isolated molecules, 298.15 K, machine-learned potential, ±1 kJ/mol)

isomer	enthalpy above the lowest of these (kJ/mol)
O[C@H](CC1CC1)[C@@H](O)c1ccccc1	5
O[C@@H](CC1CC1)[C@@H](O)c1ccccc1	0